Calculated vibrations of NCc1ccc2ccc(C(=O)O)nc2c1, C11H10N2O2 (gas phase, harmonic):

Frequencies (harmonic, cm-1): 44, 72, 95, 113, 144, 203, 240, 253, 303, 318, 359, 405, 415, 480, 506, 544, 584, 601, 638, 664, 719, 745, 767, 777, 792, 806, 833, 852, 882, 912, 961, 972, 991, 997, 1006, 1075, 1124, 1151, 1161, 1175, 1207, 1220, 1266, 1289, 1315, 1332, 1375, 1410, 1420, 1433, 1474, 1489, 1513, 1550, 1615, 1639, 1660, 1677, 1833, 3004, 3061, 3180, 3186, 3187, 3206, 3230, 3507, 3597, 3607
Zero-point energy: 515 kJ/mol
Entropy at 298.15 K (vibrations below 60 cm^-1 counted as 60): 461.0 J/(mol K)
Rotational constants (GHz): 1.551, 0.312, 0.264